## Bonds broken and formed, computed (gas phase, 298.15 K, bond dissociation enthalpies in kJ/mol, machine-learned potential, ±2 kJ/mol)

C#CCC(=O)OC(C=C)C(C)=O + methane (C) -> ethane (CC) + C#CCC(=O)OC(C=C)C=O; broken C-C in C#CCC(=O)OC(C=C)C(C)=O 364.4, C-H in methane (C) 438.0; formed C-C in ethane (CC) 376.5, C-H in C#CCC(=O)OC(C=C)C=O 379.7; ΔH 802.4 - 756.2 = 46.2 kJ/mol